Electron affinities of radicals (calculated, isolated molecules, 298.15 K, ±0.8 kcal/mol)

radical                                 anion                                    electron affinity (kcal/mol)
O=C([C]1CCOC1)N1CCC2CCOC2C1             O=C([C-]1CCOC1)N1CCC2CCOC2C1             36.5
O=C([C]1Cc2ccccc2O1)C1(CC2CCSS2)CCNCN1  O=C([C-]1Cc2ccccc2O1)C1(CC2CCSS2)CCNCN1  48.4
O=C(C1Cc2ccccc2O1)C1(CC2CCSS2)CCNC[N]1  O=C(C1Cc2ccccc2O1)C1(CC2CCSS2)CCNC[N-]1  55.0